Electron affinities of radicals, computed (gas phase, 298.15 K, from a machine-learned potential, ±3 kJ/mol)

radical	anion	electron affinity (kJ/mol)
CC(C)(C)c1ccc2cccc(C[NH])c2c1	CC(C)(C)c1ccc2cccc(C[NH-])c2c1	111.4